Bond lengths and angles of O=C(O)C/C(=C/CF)C1CC1 (calculated, gas phase, atoms numbered as in the SMILES, hydrogens last)

| bond | length (Å) |
| --- | --- |
| O1=C2 | 1.202 |
| C2-O3 | 1.349 |
| C2-C4 | 1.508 |
| C4-C5 | 1.502 |
| C5=C6 | 1.338 |
| C6-C7 | 1.488 |
| C7-F8 | 1.398 |
| C5-C9 | 1.490 |
| C9-C10 | 1.502 |
| C10-C11 | 1.502 |
| C11-C9 | 1.509 |

| angle | value (degrees) |
| --- | --- |
| O1-C2-O3 | 122.6 |
| O1-C2-C4 | 126.4 |
| O3-C2-C4 | 111.0 |
| C2-C4-C5 | 112.7 |
| C4-C5-C6 | 119.7 |
| C4-C5-C9 | 115.4 |
| C6-C5-C9 | 124.9 |
| C5-C6-C7 | 125.4 |
| C6-C7-F8 | 110.1 |
| C5-C9-C10 | 121.9 |
| C5-C9-C11 | 118.4 |
| C10-C9-C11 | 59.8 |
| C9-C10-C11 | 60.3 |
| C10-C11-C9 | 59.9 |